Enthalpies of isomers, calculated (gas phase, 298.15 K):

C6H9ClO (±0.18 kcal/mol)

isomer: enthalpy above the lowest of these (kcal/mol)
- O[C@H](/C=C\Cl)C1CC1: 0.0
- O[C@H](/C=C/Cl)C1CC1: 0.5

C15H19N5O3 (±1 kcal/mol)

- CC(=O)N[C@H]1CN[C@H](O)C[C@H]1NC(=O)c1cccc2nc[nH]c12: 0.0
- CCC(C)(C)C[C@H](C#Cc1cncnn1)COc1nnoc1O: 162.8